Vibrations of N#C[C@](O)(CC(=O)O)c1ccc(N)cc1, C10H10N2O3, computed (gas phase, harmonic):

Frequencies (harmonic, cm-1): 26, 44, 60, 84, 116, 155, 189, 228, 252, 292, 324, 355, 376, 410, 416, 437, 463, 522, 539, 593, 600, 611, 629, 648, 653, 677, 736, 780, 829, 834, 850, 886, 917, 960, 974, 981, 1034, 1087, 1108, 1140, 1150, 1186, 1201, 1234, 1262, 1306, 1312, 1334, 1359, 1422, 1440, 1457, 1472, 1561, 1636, 1658, 1676, 1796, 2280, 3067, 3133, 3170, 3176, 3186, 3220, 3572, 3676, 3698, 3760
Zero-point energy: 120.4 kcal/mol
Entropy at 298.15 K (vibrations below 60 cm^-1 counted as 60): 491.8 J/(mol K)
Rotational constants (GHz): 1.345, 0.313, 0.306